# Conformers of O=C([C@@H]1CCOCS1)[C@H]1CN[C@@H]2CCC[C@@H]12 (computed, gas phase, atoms numbered as in the SMILES, hydrogens last, from a machine-learned potential, ±0.4 kJ/mol)

conformer: shape, ΔE (kJ/mol)
1: O1-C2-C3-C4 7°; O1-C2-C9-C10 -53°; C2 on C3 axial, 0.0
2: O1-C2-C3-C4 -4°; O1-C2-C9-C10 -41°; C2 on C3 equatorial, 3.0
3: O1-C2-C3-C4 85°; O1-C2-C9-C10 -21°; C2 on C3 axial, 6.5
4: O1-C2-C3-C4 -121°; O1-C2-C9-C10 -43°; C2 on C3 equatorial, 6.9